Conformers (computed, gas phase, atoms numbered as in the SMILES, hydrogens last, ±0.4 kJ/mol):

**C=C(C)[C@@H]1C[C@H]1C=O**

{"conformer": "1", "shape": "C1-C2-C4-C5 -26°; C5-C6-C7-O8 -149°", "relative_energy_kj_per_mol": 0.0}
{"conformer": "2", "shape": "C1-C2-C4-C5 93°; C5-C6-C7-O8 31°", "relative_energy_kj_per_mol": 0.9}
{"conformer": "3", "shape": "C1-C2-C4-C5 94°; C5-C6-C7-O8 -147°", "relative_energy_kj_per_mol": 2.2}

**N#CCNC(=O)NCN**

{"conformer": "1", "shape": "C2-C3-N4-C5 -85°; C3-N4-C5-O6 -12°; N4-C5-N7-C8 19°; C5-N7-C8-N9 -70°; N7-C8-N9-H16 -65°; hydrogen bond N4-H···N9 2.07 Å", "relative_energy_kj_per_mol": 0.0}
{"conformer": "2", "shape": "C2-C3-N4-C5 149°; C3-N4-C5-O6 -8°; N4-C5-N7-C8 22°; C5-N7-C8-N9 -73°; N7-C8-N9-H16 173°; hydrogen bond N4-H···N9 2.08 Å", "relative_energy_kj_per_mol": 0.7}
{"conformer": "3", "shape": "C2-C3-N4-C5 135°; C3-N4-C5-O6 -6°; N4-C5-N7-C8 23°; C5-N7-C8-N9 -73°; N7-C8-N9-H16 -66°; hydrogen bond N4-H···N9 2.08 Å", "relative_energy_kj_per_mol": 0.8}
{"conformer": "4", "shape": "C2-C3-N4-C5 -84°; C3-N4-C5-O6 -13°; N4-C5-N7-C8 171°; C5-N7-C8-N9 167°; N7-C8-N9-H16 -78°", "relative_energy_kj_per_mol": 10.5}
{"conformer": "5", "shape": "C2-C3-N4-C5 171°; C3-N4-C5-O6 -11°; N4-C5-N7-C8 171°; C5-N7-C8-N9 169°; N7-C8-N9-H16 162°", "relative_energy_kj_per_mol": 12.8}

**C=C[C@@](CS)(NC(C)=O)O[C@@H]1CCC[C@](Cl)([N+](=O)[O-])C1**

{"conformer": "1", "shape": "C1-C2-C3-C4 -135°; C2-C3-C4-S5 68°; C3-C4-S5-H26 -68°; C2-C3-N6-C7 -176°; C3-N6-C7-C8 165°; O10 on C11 axial; Cl16 on C15 equatorial; N17 on C15 axial", "relative_energy_kj_per_mol": 0.0}
{"conformer": "2", "shape": "C1-C2-C3-C4 114°; C2-C3-C4-S5 164°; C3-C4-S5-H26 -83°; C2-C3-N6-C7 -70°; C3-N6-C7-C8 169°; O10 on C11 equatorial; Cl16 on C15 axial; N17 on C15 equatorial", "relative_energy_kj_per_mol": 9.6}
{"conformer": "3", "shape": "C1-C2-C3-C4 -143°; C2-C3-C4-S5 -61°; C3-C4-S5-H26 -65°; C2-C3-N6-C7 178°; C3-N6-C7-C8 174°; O10 on C11 equatorial; Cl16 on C15 axial; N17 on C15 equatorial", "relative_energy_kj_per_mol": 10.7}
{"conformer": "4", "shape": "C1-C2-C3-C4 3°; C2-C3-C4-S5 173°; C3-C4-S5-H26 53°; C2-C3-N6-C7 -73°; C3-N6-C7-C8 -173°; O10 on C11 equatorial; Cl16 on C15 axial; N17 on C15 equatorial", "relative_energy_kj_per_mol": 11.6}
{"conformer": "5", "shape": "C1-C2-C3-C4 82°; C2-C3-C4-S5 54°; C3-C4-S5-H26 68°; C2-C3-N6-C7 40°; C3-N6-C7-C8 179°; O10 on C11 equatorial; Cl16 on C15 axial; N17 on C15 equatorial", "relative_energy_kj_per_mol": 11.7}